Bond dissociation enthalpy by substituent, computed (isolated molecules, 298.15 K, ±0.5 kcal/mol):

substituent: molecule, product, bond dissociation enthalpy (kcal/mol)
- phenyl: ClCCCCc1ccccc1, ClCCC[CH]c1ccccc1 + [H], 87.4
- dimethylphosphino: CP(C)CCCCCl, CP(C)[CH]CCCCl + [H], 94.1
- oxiranyl: ClCCCCC1CO1, ClCCC[CH]C1CO1 + [H], 96.3
- cyclopropyl: ClCCCCC1CC1, ClCCC[CH]C1CC1 + [H], 97.2
- bromo: ClCCCCBr, ClCCC[CH]Br + [H], 98.7

- bromo: CSc1ccc(Br)cc1, CSc1[c]cc(Br)cc1 + [H], 111.3
- chloro: CSc1ccc(Cl)cc1, CSc1[c]cc(Cl)cc1 + [H], 111.5
- methylthio: CSc1ccc(SC)cc1, CSc1[c]cc(SC)cc1 + [H], 112.0
- methoxycarbonyl: COC(=O)c1ccc(SC)cc1, COC(=O)c1c[c]c(SC)cc1 + [H], 112.4
- carbamoyl: CSc1ccc(C(N)=O)cc1, CSc1[c]cc(C(N)=O)cc1 + [H], 113.5

- cyclopropyl: COC(=O)CC(O)CC1CC1, COC(=O)CC([O])CC1CC1 + [H], 108.0
- tert-butyl: COC(=O)CC(O)CC(C)(C)C, COC(=O)CC([O])CC(C)(C)C + [H], 108.2
- mercapto: COC(=O)CC(O)CS, COC(=O)CC([O])CS + [H], 108.4
- cyano: COC(=O)CC(O)CC#N, COC(=O)CC([O])CC#N + [H], 109.2
- trifluoromethyl: COC(=O)CC(O)CC(F)(F)F, COC(=O)CC([O])CC(F)(F)F + [H], 109.5